Electron affinities of radicals (calculated, gas phase, 298.15 K, machine-learned potential, ±0.6 kcal/mol)

{"radical": "COCCC(O)C([O])[N+](=O)[O-]", "anion": "COCCC(O)C([O-])[N+](=O)[O-]", "electron_affinity_kcal_per_mol": 84.0}
{"radical": "[CH2]C(=O)Nc1nc2ccc(C(N)=O)cc2[nH]1", "anion": "[CH2-]C(=O)Nc1nc2ccc(C(N)=O)cc2[nH]1", "electron_affinity_kcal_per_mol": 62.7}
{"radical": "CC(=O)[N]c1nc2ccc(C(N)=O)cc2[nH]1", "anion": "CC(=O)[N-]c1nc2ccc(C(N)=O)cc2[nH]1", "electron_affinity_kcal_per_mol": 79.7}
{"radical": "CC(=O)Nc1nc2ccc(C([NH])=O)cc2[nH]1", "anion": "CC(=O)Nc1nc2ccc(C([NH-])=O)cc2[nH]1", "electron_affinity_kcal_per_mol": 68.7}
{"radical": "CC(=O)NC1=Nc2ccc(C(N)=O)cc2[N]1", "anion": "CC(=O)Nc1nc2ccc(C(N)=O)cc2[n-]1", "electron_affinity_kcal_per_mol": 81.5}
{"radical": "[CH2]C(=O)CC(C)(C)C#N", "anion": "[CH2-]C(=O)CC(C)(C)C#N", "electron_affinity_kcal_per_mol": 54.0}
{"radical": "CC(=O)[CH]C(C)(C)C#N", "anion": "CC(=O)[CH-]C(C)(C)C#N", "electron_affinity_kcal_per_mol": 55.3}
{"radical": "[CH2]C(=O)CC1CCC(C2CO2)CC1", "anion": "[CH2-]C(=O)CC1CCC(C2CO2)CC1", "electron_affinity_kcal_per_mol": 46.3}
{"radical": "CC(=O)[CH]C1CCC(C2CO2)CC1", "anion": "CC(=O)[CH-]C1CCC(C2CO2)CC1", "electron_affinity_kcal_per_mol": 43.4}
{"radical": "CC(C)C[N]C(=O)c1cccc(CN)c1", "anion": "CC(C)C[N-]C(=O)c1cccc(CN)c1", "electron_affinity_kcal_per_mol": 69.4}
{"radical": "CC(C)CNC(=O)c1cccc(C[NH])c1", "anion": "CC(C)CNC(=O)c1cccc(C[NH-])c1", "electron_affinity_kcal_per_mol": 31.7}
{"radical": "Cc1cccc(S(=O)(=O)[N]CC=O)c1", "anion": "Cc1cccc(S(=O)(=O)[N-]CC=O)c1", "electron_affinity_kcal_per_mol": 81.8}
{"radical": "Cc1cccc(S(=O)(=O)N[CH]C=O)c1", "anion": "Cc1cccc(S(=O)(=O)N[CH-]C=O)c1", "electron_affinity_kcal_per_mol": 54.2}